Acidities of CSCC(=O)NCC#N, computed (isolated molecules, 298.15 K, ±0.5 kcal/mol)

| ion formed | atom | deprotonation enthalpy (kcal/mol) |
| --- | --- | --- |
| CSCC(=O)[N-]CC#N | N | 341.7 |
| CS[CH-]C(=O)NCC#N | C | 352.8 |
| CSCC(=O)N[CH-]C#N | C | 359.2 |